Geometry and vibrations of C=Cc1ccc(N)c(C)n1, C8H10N2 (computed, isolated molecules, Å, at the energy minimum)

Frequencies (harmonic, cm-1): 76, 147, 178, 187, 205, 293, 316, 348, 390, 446, 471, 542, 550, 586, 627, 683, 712, 784, 792, 851, 942, 944, 958, 995, 1014, 1055, 1081, 1092, 1162, 1216, 1264, 1285, 1328, 1338, 1404, 1446, 1454, 1494, 1497, 1513, 1624, 1635, 1666, 1684, 3022, 3083, 3155, 3157, 3166, 3173, 3196, 3256, 3566, 3668
Zero-point energy: 104.0 kcal/mol
Entropy at 298.15 K (vibrations below 60 cm^-1 counted as 60): 394.5 J/(mol K)
Rotational constants (GHz): 2.721, 0.977, 0.722

20
C=Cc1ccc(N)c(C)n1
H 0.4542 -3.0424 -0.0874
N 0.5522 0.0342 -0.6820
C 2.0565 2.2179 -1.7566
C -0.4392 1.5043 0.9138
H -0.5305 2.5026 1.3182
H -2.1165 -1.7866 2.3184
H 0.7175 -2.2413 -1.6401
C -1.0238 -0.8159 0.9148
H -0.9174 -2.7248 -1.1475
N -1.7773 -1.8957 1.3772
C -1.1655 0.4548 1.4555
H 2.2161 1.2500 -2.2086
C 0.0366 -2.3256 -0.7992
H 2.6028 3.0660 -2.1412
C 0.4165 1.2633 -0.1573
H 1.0474 3.3340 -0.2959
C -0.1424 -0.9757 -0.1726
H -1.8377 0.6189 2.2881
C 1.1992 2.3583 -0.7422
H -1.3485 -2.7963 1.2446